Computed reaction enthalpies from bond strengths (gas phase, 298.15 K, bond dissociation enthalpies in kcal/mol, ±0.5 kcal/mol)

O=C(O)C1CCNN1 + chloromethane (CCl) -> methane (C) + O=C(O)C1(Cl)CCNN1; broken H-C in O=C(O)C1CCNN1 82.0, C-Cl in chloromethane (CCl) 83.6; formed H-C in methane (C) 104.7, C-Cl in O=C(O)C1(Cl)CCNN1 65.0; ΔH 165.6 - 169.7 = -4.1 kcal/mol